Reaction enthalpies from bond strengths, calculated (gas phase, 298.15 K, bond dissociation enthalpies in kcal/mol, ±0.5 kcal/mol)

CSC(C)CC1CC1 + C (methane) → CC (ethane) + CSCCC1CC1; broken C-C in CSC(C)CC1CC1 82.5, C-H in C (methane) 104.7; formed C-C in CC (ethane) 90.0, C-H in CSCCC1CC1 92.8; ΔH 187.2 - 182.8 = 4.4 kcal/mol